Conformers, computed (isolated molecules, atoms numbered as in the SMILES, hydrogens last, ±0.4 kJ/mol)

CC(C)[C@@H]1O[C@H]1c1cccs1

conformer: shape | relative energy (kJ/mol)
1: C1-C2-C4-O5 162°; O5-C6-C7-C8 12° | 0.0
2: C1-C2-C4-O5 46°; O5-C6-C7-C8 12° | 2.8
3: C1-C2-C4-O5 -72°; O5-C6-C7-C8 13° | 3.2
4: C1-C2-C4-O5 163°; O5-C6-C7-C8 135° | 6.3
5: C1-C2-C4-O5 -74°; O5-C6-C7-C8 137° | 9.9

CC(C)[C@@H]1O[C@H]1c1ccncc1

1: C1-C2-C4-O5 -76°; O5-C6-C7-C8 -165° | 0.0
2: C1-C2-C4-O5 170°; O5-C6-C7-C8 -165° | 2.7
3: C1-C2-C4-O5 50°; O5-C6-C7-C8 16° | 3.1